Geometry and vibrations (computed, gas phase, Å, at the energy minimum)

CSc1ccc(S(C)(=O)=O)[nH]1, C6H9NO2S2:

Frequencies (harmonic, cm-1): 40, 45, 97, 116, 130, 158, 215, 260, 276, 317, 333, 355, 441, 499, 508, 576, 589, 642, 682, 719, 782, 807, 889, 953, 968, 978, 979, 989, 998, 1058, 1116, 1177, 1249, 1278, 1354, 1356, 1382, 1396, 1441, 1458, 1462, 1464, 1474, 1490, 1563, 3054, 3060, 3151, 3156, 3165, 3177, 3256, 3269, 3637
Zero-point energy: 394.7 kJ/mol
Entropy at 298.15 K (vibrations below 60 cm^-1 counted as 60): 454.3 J/(mol K)
Rotational constants (GHz): 2.043, 0.433, 0.410

20
CSc1ccc(S(C)(=O)=O)[nH]1 C6H9NO2S2
S -0.007 -3.068 -0.414
C -0.089 0.806 -0.039
N -0.054 -0.478 0.423
C -0.155 0.778 -1.417
H 2.260 -2.766 0.375
H -2.346 1.687 1.616
O 0.572 3.241 0.485
H 2.200 -3.021 -1.389
C -0.076 -1.340 -0.637
H -0.189 -0.983 -2.791
H 1.947 -4.384 -0.279
H -0.187 1.642 -2.058
C -1.799 2.554 1.255
C 1.786 -3.319 -0.430
H 0.052 -0.729 1.392
S -0.094 2.129 1.085
H -1.837 3.361 1.984
O 0.343 1.583 2.339
H -2.176 2.888 0.293
C -0.151 -0.582 -1.794

Cc1ccc(CNc2cncnn2)c(CN)c1, C12H15N5:

Frequencies (harmonic, cm-1): 23, 25, 48, 60, 110, 124, 133, 174, 179, 213, 264, 289, 303, 336, 372, 398, 421, 450, 494, 515, 548, 555, 621, 628, 659, 720, 740, 771, 773, 804, 836, 885, 894, 907, 908, 942, 966, 975, 993, 1009, 1033, 1044, 1046, 1064, 1086, 1119, 1147, 1166, 1185, 1188, 1225, 1239, 1247, 1280, 1290, 1324, 1331, 1346, 1380, 1417, 1418, 1423, 1451, 1465, 1497, 1505, 1514, 1530, 1537, 1548, 1606, 1624, 1637, 1650, 1667, 2994, 3021, 3040, 3082, 3102, 3107, 3129, 3149, 3154, 3172, 3188, 3217, 3422, 3489, 3576
Zero-point energy: 694.6 kJ/mol
Entropy at 298.15 K (vibrations below 60 cm^-1 counted as 60): 525.5 J/(mol K)
Rotational constants (GHz): 1.300, 0.213, 0.194

32
Cc1ccc(CNc2cncnn2)c(CN)c1 C12H15N5
C -0.178 0.518 0.929
C 0.729 -2.910 -0.163
H 0.924 0.755 2.745
N 1.444 -4.793 -1.418
H 0.571 -1.054 -0.949
C -0.802 1.195 -0.129
N -0.397 0.124 -2.280
H 1.614 -2.878 -2.154
C -1.431 0.464 -1.285
N 0.615 -1.559 -0.067
H 0.925 3.214 2.683
C -0.227 4.844 0.825
C -0.165 -0.984 1.018
C 0.437 2.658 1.893
H -0.824 -0.289 -3.100
C 1.029 -5.492 -0.335
H 0.272 -1.294 1.965
H -1.288 3.101 -0.968
H 0.066 0.972 -2.584
C 1.295 -3.499 -1.323
H -1.089 5.215 1.381
H -0.305 5.217 -0.195
H -2.228 1.085 -1.703
C 0.436 1.269 1.927
N 0.325 -3.666 0.854
H -1.186 -1.383 1.009
N 0.494 -4.996 0.759
C -0.795 2.588 -0.149
H 1.142 -6.565 -0.368
H -1.884 -0.469 -0.948
C -0.185 3.342 0.852
H 0.666 5.269 1.278

CC[C@H]1C[C@](CCCc2nnc[nH]2)(NC(C)=O)c2ccccc21, C18H24N4O:

Frequencies (harmonic, cm-1): 20, 32, 47, 53, 67, 75, 83, 85, 106, 115, 132, 160, 200, 211, 219, 229, 246, 260, 283, 297, 326, 343, 365, 426, 460, 486, 494, 497, 526, 556, 566, 610, 624, 646, 652, 660, 682, 690, 744, 764, 768, 778, 789, 804, 833, 838, 881, 889, 904, 915, 953, 968, 972, 974, 993, 1003, 1004, 1017, 1035, 1039, 1046, 1057, 1062, 1072, 1088, 1096, 1121, 1127, 1142, 1154, 1173, 1179, 1188, 1214, 1238, 1243, 1257, 1268, 1292, 1300, 1305, 1312, 1331, 1337, 1349, 1358, 1360, 1368, 1391, 1401, 1409, 1419, 1424, 1450, 1479, 1487, 1490, 1492, 1494, 1496, 1496, 1507, 1510, 1515, 1516, 1532, 1555, 1589, 1632, 1652, 1712, 2987, 3032, 3036, 3043, 3044, 3050, 3057, 3058, 3066, 3077, 3094, 3108, 3119, 3121, 3134, 3144, 3147, 3173, 3185, 3195, 3206, 3274, 3473, 3625
Zero-point energy: 1055.9 kJ/mol
Entropy at 298.15 K (vibrations below 60 cm^-1 counted as 60): 645.0 J/(mol K)
Rotational constants (GHz): 0.416, 0.155, 0.149

47
CC[C@H]1C[C@](CCCc2nnc[nH]2)(NC(C)=O)c2ccccc21 C18H24N4O
C 1.987 1.432 0.497
C 0.280 5.183 -0.624
H 3.178 2.195 -1.139
H -2.617 1.429 3.351
C -2.006 -0.041 -1.176
H -0.663 5.665 -0.441
H 1.352 0.362 -1.258
C 0.558 -4.082 -0.168
C -0.046 -2.787 0.378
H -0.449 -3.014 1.372
H -0.369 -0.673 2.352
H 1.551 1.813 1.423
H -1.359 0.348 3.983
C 1.087 -3.987 -1.593
H 3.551 2.904 0.413
H -3.788 -0.123 -2.367
C -1.545 1.254 3.410
H -2.274 -3.924 -1.085
O -1.138 2.152 1.242
C -1.064 -0.804 -0.497
H 1.440 -4.960 -1.931
N 2.249 4.707 -1.366
H 1.923 -3.294 -1.672
N -0.351 0.066 1.671
H 0.209 1.562 -0.710
C 1.881 3.742 -0.560
C 2.728 2.559 -0.214
N 0.641 4.001 -0.057
H -1.098 2.103 3.923
C -2.197 -2.844 -1.105
C 0.902 0.801 -0.364
C -1.001 1.199 2.005
C -3.140 -2.087 -1.795
H 1.652 -1.660 -0.338
H 1.518 -1.619 1.415
H 0.311 -3.653 -2.281
H -0.205 -4.862 -0.120
H 1.359 -4.401 0.503
C 0.119 -0.317 0.323
N 1.224 5.633 -1.406
H 2.713 0.671 0.793
H -3.952 -2.581 -2.311
H 0.054 3.397 0.510
C -1.157 -2.192 -0.455
H -1.940 1.038 -1.192
C -3.047 -0.697 -1.828
C 0.943 -1.612 0.488

CC(C)(C)[C@H]1CCc2ccc(CCCc3ccccc3)cc21, C22H28:

Frequencies (harmonic, cm-1): 14, 20, 40, 53, 62, 80, 98, 112, 184, 194, 223, 234, 257, 272, 289, 292, 301, 327, 343, 354, 365, 386, 404, 405, 413, 427, 465, 490, 494, 511, 570, 599, 618, 628, 679, 711, 719, 737, 749, 758, 781, 817, 824, 846, 851, 862, 881, 911, 920, 930, 940, 948, 952, 960, 963, 971, 989, 1004, 1005, 1018, 1019, 1022, 1043, 1051, 1056, 1076, 1079, 1107, 1122, 1155, 1166, 1169, 1177, 1188, 1198, 1200, 1224, 1232, 1233, 1250, 1260, 1273, 1293, 1298, 1304, 1315, 1329, 1341, 1351, 1354, 1357, 1373, 1385, 1390, 1399, 1401, 1427, 1458, 1483, 1484, 1487, 1488, 1491, 1494, 1496, 1496, 1503, 1515, 1516, 1525, 1531, 1533, 1626, 1631, 1653, 1659, 3022, 3023, 3025, 3028, 3030, 3033, 3038, 3042, 3059, 3069, 3081, 3086, 3087, 3092, 3098, 3101, 3108, 3108, 3119, 3120, 3164, 3166, 3166, 3172, 3183, 3184, 3192, 3205
Zero-point energy: 1164.8 kJ/mol
Entropy at 298.15 K (vibrations below 60 cm^-1 counted as 60): 612.2 J/(mol K)
Rotational constants (GHz): 0.732, 0.126, 0.116

50
CC(C)(C)[C@H]1CCc2ccc(CCCc3ccccc3)cc21 C22H28
C -1.996 0.127 0.453
C 3.299 -3.234 -2.731
C 2.458 -2.198 -0.591
H -0.718 3.155 4.378
C 0.337 0.727 0.316
H -3.703 -0.716 1.488
C -1.537 3.454 3.721
H 1.698 -5.043 -5.110
H -0.629 -1.002 -2.426
H -0.036 4.640 1.889
H 0.166 -3.365 -1.477
H 3.937 -4.130 -4.571
C 1.758 0.029 -1.645
H -0.420 1.159 3.059
C -1.918 -0.497 -0.784
H 1.550 -2.229 0.015
H -2.445 4.506 1.340
H 3.765 -0.706 -1.436
C -3.171 0.230 1.386
H 4.282 -2.841 -2.501
H -2.332 3.026 0.384
C 0.435 0.090 -0.924
C -1.305 2.945 2.298
C 1.850 -4.478 -4.201
H -1.591 4.544 3.726
H 2.120 1.044 -1.827
C 2.244 -3.007 -1.844
H 0.856 3.195 2.369
C -2.521 0.679 2.708
H 1.217 1.189 0.748
H 1.613 -0.434 -2.622
H -3.184 1.300 3.307
H -2.281 -0.204 3.300
C -1.200 1.396 2.330
C 2.831 -0.741 -0.871
C -2.445 3.417 1.397
H 3.253 -2.655 0.002
H 0.173 3.318 0.742
C 0.002 3.554 1.791
H -3.890 0.966 1.020
C -0.876 0.759 0.994
C 3.107 -3.962 -3.899
H 3.022 -0.240 0.080
H -2.466 3.075 4.146
H -2.785 -0.985 -1.212
H -3.416 3.106 1.781
C 0.992 -3.533 -2.156
C 0.793 -4.263 -3.325
C -0.704 -0.506 -1.467
H -0.186 -4.663 -3.548